Bond strengths (computed, isolated molecules, 298.15 K, machine-learned potential, ±0.02 eV)

C#CC=C(C)C(=O)O:

bond,radicals formed,bond dissociation enthalpy (eV)
C-H,C#CC=C([CH2])C(=O)O + hydrogen atom ([H]),3.718
C-H,C#C[C]=C(C)C(=O)O + hydrogen atom ([H]),4.478
C-C,C#CC=[C]C + O=[C]O,4.500
C-C,C#CC=[C]C(=O)O + methyl radical ([CH3]),4.627
C-O,C#CC=C(C)[C]=O + hydroxyl radical ([OH]),4.697
O-H,C#CC=C(C)C([O])=O + hydrogen atom ([H]),4.748
C-H,[C]#CC=C(C)C(=O)O + hydrogen atom ([H]),5.707
C-C,[C]#C + [CH]=C(C)C(=O)O,6.057

C#CC=C(C)c1ccc(C)cc1:

bond,radicals formed,bond dissociation enthalpy (eV)
C-H,C#CC=C([CH2])c1ccc(C)cc1 + hydrogen atom ([H]),3.715
C-H,C#CC=C(C)c1ccc([CH2])cc1 + hydrogen atom ([H]),3.827
C-C,C#CC=[C]c1ccc(C)cc1 + methyl radical ([CH3]),4.212
C-H,C#C[C]=C(C)c1ccc(C)cc1 + hydrogen atom ([H]),4.407
C-C,C#CC=C(C)c1cc[c]cc1 + methyl radical ([CH3]),4.492
C-H,C#CC=C(C)c1[c]cc(C)cc1 + hydrogen atom ([H]),4.827
C-H,C#CC=C(C)c1c[c]c(C)cc1 + hydrogen atom ([H]),4.876
C-C,C#CC=[C]C + Cc1cc[c]cc1,5.012
C-H,[C]#CC=C(C)c1ccc(C)cc1 + hydrogen atom ([H]),5.473
C-C,[C]#C + [CH]=C(C)c1ccc(C)cc1,6.075